## Computed geometry and vibrations of CC[C@](C#N)(NO)c1ccc(F)c(O)c1F, C10H10F2N2O2 (isolated molecules, Å, at the energy minimum)

26
CC[C@](C#N)(NO)c1ccc(F)c(O)c1F
C 0.3808 -0.3120 2.6246
C 0.8826 0.8394 1.7675
C 1.2123 0.4268 0.3190
C 2.3189 -0.5489 0.3592
N 3.1854 -1.3111 0.4201
N 1.7477 1.6228 -0.3462
O 1.9151 1.3294 -1.7360
C 0.0112 -0.1906 -0.3877
C -0.0288 -1.5207 -0.7960
C -1.1542 -2.0538 -1.4160
C -2.2546 -1.2534 -1.6366
F -3.3414 -1.7458 -2.2328
C -2.2648 0.0838 -1.2541
O -3.3538 0.8476 -1.4881
C -1.1228 0.5700 -0.6364
F -1.1722 1.8813 -0.2828
H 0.1885 0.0357 3.6374
H 1.1182 -1.1120 2.6781
H -0.5442 -0.7278 2.2281
H 1.7888 1.2698 2.1926
H 0.1336 1.6299 1.7212
H 1.0133 2.3221 -0.3376
H 2.8640 1.4144 -1.8567
H 0.8328 -2.1508 -0.6323
H -1.1829 -3.0844 -1.7351
H -3.1735 1.7383 -1.1733

Harmonic vibrations (cm^-1): 42, 57, 93, 106, 121, 159, 166, 177, 193, 223, 267, 290, 301, 316, 329, 354, 372, 394, 416, 422, 459, 496, 559, 564, 597, 629, 650, 684, 718, 756, 792, 829, 871, 908, 955, 968, 973, 1039, 1053, 1084, 1110, 1144, 1201, 1238, 1243, 1276, 1298, 1322, 1327, 1363, 1371, 1389, 1425, 1494, 1500, 1509, 1515, 1520, 1564, 1663, 1678, 2297, 3047, 3064, 3108, 3129, 3131, 3208, 3224, 3511, 3820, 3825
Zero-point energy: 121.4 kcal/mol
Entropy at 298.15 K (vibrations below 60 cm^-1 counted as 60): 516.1 J/(mol K)
Rotational constants (GHz): 0.847, 0.381, 0.350